Electron affinities of radicals, computed (isolated molecules, 298.15 K, ±0.02 eV)

radical: anion; electron affinity (eV)
O=C[C]1C=CC2=CC=CC12: O=C[C-]1C=CC2=CC=CC21; 1.867
COC(=O)[CH]NC(=O)C(CC(C)C)[N+](=O)[O-]: COC(=O)[CH-]NC(=O)C(CC(C)C)[N+](=O)[O-]; 1.975
C=CC1=C[N]C(C(F)(F)F)=N1: C=Cc1c[n-]c(C(F)(F)F)n1; 3.267
COC(=O)C[N]C(=O)C(CC(C)C)[N+](=O)[O-]: COC(=O)C[N-]C(=O)C(CC(C)C)[N+](=O)[O-]; 3.577